Calculated enthalpies of isomers (isolated molecules, 298.15 K)

C14H26N2O4S (±1.3 kJ/mol):

| isomer | relative enthalpy (kJ/mol) |
| --- | --- |
| CCO[C@](CO)(NC(C)=O)[C@@H]1[C@H](S)[C@@H](C=O)CN(C)[C@H]1C | 8.4 |
| CCO[C@](CO)(NC(C)=O)[C@H]1[C@@H](S)[C@H](C=O)CN(C)[C@H]1C | 0.0 |
| CCO[C@](CO)(NC(C)=O)[C@H]1[C@@H](S)[C@@H](C=O)CN(C)[C@H]1C | 3.2 |

C10H15N3O (±3 kJ/mol):

| isomer | relative enthalpy (kJ/mol) |
| --- | --- |
| O=C(Cn1ccnc1)C1CCNCC1 | 123.4 |
| C#Cc1nn[nH]c1OCCC(C)(C)C | 366.0 |
| CN(C)[C@H](N)NC(=O)c1ccccc1 | 56.8 |
| NCNC(=O)NCCc1ccccc1 | 0.0 |
| CC(=O)Nc1cnc(C(C)(C)C)cn1 | 11.0 |
| N[C@@H]1CC[C@H](/C=N/c2ncco2)CC1 | 138.1 |
| CN(C)c1cccc(NC(=O)CN)c1 | 67.4 |
| O=C(Nc1ccc[nH]1)[C@H]1CCCNC1 | 56.8 |
| CN(C)C[C@H](N=O)c1ccc(N)cc1 | 327.7 |
| CN(C)CC(=O)Nc1cccc(N)c1 | 52.7 |
| N[C@H]1CC[C@H]2[C@H](Cc3ncno3)[C@H]2C1 | 241.6 |
| CN(C)c1cccc(C(=O)NCN)c1 | 66.6 |

C7H11FO (±0.8 kJ/mol):

| isomer | relative enthalpy (kJ/mol) |
| --- | --- |
| C=C[C@H]1CCC[C@H](F)O1 | 0.0 |
| C=C[C@H]1CCC[C@@H](F)O1 | 9.2 |

C8H11N (±0.8 kJ/mol):

| isomer | relative enthalpy (kJ/mol) |
| --- | --- |
| C#CC/C=N\CCC=C | 15.6 |
| C#CC/C=N/CCC=C | 0.0 |

C17H28N2O2 (±1.3 kJ/mol):

| isomer | relative enthalpy (kJ/mol) |
| --- | --- |
| O=C(O[C@H]1CCC[C@H]2C[C@H]3CCCN[C@H]3N[C@@H]21)C1CCC1 | 16.3 |
| O=C(O[C@H]1CCC[C@H]2C[C@@H]3CCCN[C@H]3N[C@@H]21)C1CCC1 | 33.0 |
| O=C(O[C@H]1CCC[C@H]2C[C@H]3CCCN[C@@H]3N[C@@H]21)C1CCC1 | 0.0 |
| O=C(O[C@H]1CCC[C@H]2C[C@@H]3CCCN[C@H]3N[C@H]21)C1CCC1 | 13.6 |

C9H15F3S (±1 kJ/mol):

| isomer | relative enthalpy (kJ/mol) |
| --- | --- |
| CC(C)(C)[C@H]1CC[C@H](C(F)(F)F)S1 | 2.7 |
| CC(C)(C)[C@H]1CC[C@@H](C(F)(F)F)S1 | 0.0 |

C8H11NO (±1.9 kJ/mol):

| isomer | relative enthalpy (kJ/mol) |
| --- | --- |
| C=C[C@H](C)O/C=C\CC#N | 86.1 |
| C=C(C)C(=C)/C=C/C(N)=O | 0.0 |

C8H6ClNO4 (±3 kJ/mol):

| isomer | relative enthalpy (kJ/mol) |
| --- | --- |
| O=C(OCCl)c1cccc([N+](=O)[O-])c1 | 376.7 |
| O=C(OC[N+](=O)[O-])c1cccc(Cl)c1 | 375.9 |
| O=C(O)N(C(=O)O)c1ccc(Cl)cc1 | 0.0 |